Calculated bonds broken and formed (gas phase, 298.15 K, bond dissociation enthalpies in kcal/mol, ±0.5 kcal/mol):

O=[N+]([O-])c1ccc(Br)s1 + C → Cc1ccc(Br)s1 + O=[NH+][O-]
Broken: C-N in O=[N+]([O-])c1ccc(Br)s1 73.8, C-H in C 104.7
Formed: C-C in Cc1ccc(Br)s1 108.4, N-H in O=[NH+][O-] 70.4
ΔH = 178.5 - 178.8 = -0.3 kcal/mol